Calculated effects of one substituent (gas phase, 298.15 K, from a machine-learned potential, ±0.5 kcal/mol):

Bond dissociation enthalpy:

{"substituent": "carboxy", "molecule": "CC(C)(C)c1ccnc(C(=O)O)n1", "product": "CC(C)(C)c1c[c]nc(C(=O)O)n1 + [H]", "bond_dissociation_enthalpy_kcal_per_mol": 108.0}
{"substituent": "cyano", "molecule": "CC(C)(C)c1ccnc(C#N)n1", "product": "CC(C)(C)c1c[c]nc(C#N)n1 + [H]", "bond_dissociation_enthalpy_kcal_per_mol": 107.8}
{"substituent": "methylsulfonyl", "molecule": "CC(C)(C)c1ccnc(S(C)(=O)=O)n1", "product": "CC(C)(C)c1c[c]nc(S(C)(=O)=O)n1 + [H]", "bond_dissociation_enthalpy_kcal_per_mol": 108.0}
{"substituent": "methoxy", "molecule": "COc1nccc(C(C)(C)C)n1", "product": "COc1n[c]cc(C(C)(C)C)n1 + [H]", "bond_dissociation_enthalpy_kcal_per_mol": 106.5}
{"substituent": "mercapto", "molecule": "CC(C)(C)c1ccnc(S)n1", "product": "CC(C)(C)c1c[c]nc(S)n1 + [H]", "bond_dissociation_enthalpy_kcal_per_mol": 106.8}

{"substituent": "methoxycarbonyl", "molecule": "COC(=O)COC(=O)C(O)OC", "product": "COC(=O)[CH]OC(=O)C(O)OC + [H]", "bond_dissociation_enthalpy_kcal_per_mol": 94.1}
{"substituent": "mercapto", "molecule": "COC(O)C(=O)OCS", "product": "COC(O)C(=O)O[CH]S + [H]", "bond_dissociation_enthalpy_kcal_per_mol": 97.1}
{"substituent": "formyl", "molecule": "COC(O)C(=O)OCC=O", "product": "COC(O)C(=O)O[CH]C=O + [H]", "bond_dissociation_enthalpy_kcal_per_mol": 89.3}
{"substituent": "methylthio", "molecule": "COC(O)C(=O)OCSC", "product": "COC(O)C(=O)O[CH]SC + [H]", "bond_dissociation_enthalpy_kcal_per_mol": 94.5}
{"substituent": "aminomethyl", "molecule": "COC(O)C(=O)OCCN", "product": "COC(O)C(=O)O[CH]CN + [H]", "bond_dissociation_enthalpy_kcal_per_mol": 98.1}

Proton affinity:

{"substituent": "ethyl", "molecule": "CCCNC(=O)CNC(C)=O", "product": "CCCNC(=[OH+])CNC(C)=O", "proton_affinity_kcal_per_mol": 224.2}
{"substituent": "methoxycarbonyl", "molecule": "COC(=O)CNC(=O)CNC(C)=O", "product": "COC(=O)CNC(=[OH+])CNC(C)=O", "proton_affinity_kcal_per_mol": 221.4}
{"substituent": "methylsulfonyl", "molecule": "CC(=O)NCC(=O)NCS(C)(=O)=O", "product": "CC(=O)NCC(=[OH+])NCS(C)(=O)=O", "proton_affinity_kcal_per_mol": 215.9}
{"substituent": "formyl", "molecule": "CC(=O)NCC(=O)NCC=O", "product": "CC(=O)NCC(=[OH+])NCC=O", "proton_affinity_kcal_per_mol": 220.4}
{"substituent": "acetoxy", "molecule": "CC(=O)NCC(=O)NCOC(C)=O", "product": "CC(=O)NCC(=[OH+])NCOC(C)=O", "proton_affinity_kcal_per_mol": 222.2}